Conformers (computed, isolated molecules, atoms numbered as in the SMILES, hydrogens last, from a machine-learned potential, ±0.1 kcal/mol)

**CC(C)c1ccccc1NCc1cncnc1C(=O)O**

conformer	shape	relative energy (kcal/mol)
1	C1-C2-C4-C5 61°; C8-C9-N10-C11 104°; C9-N10-C11-C12 -53°; N10-C11-C12-C13 106°; N16-C17-C18-O19 -175°; hydrogen bond N10-H···O19 2.21 Å; hydrogen bond O20-H···N16 1.93 Å	0.00
2	C1-C2-C4-C5 97°; C8-C9-N10-C11 -12°; C9-N10-C11-C12 172°; N10-C11-C12-C13 -104°; N16-C17-C18-O19 173°; hydrogen bond N10-H···O19 2.27 Å; hydrogen bond O20-H···N16 1.95 Å	0.33
3	C1-C2-C4-C5 101°; C8-C9-N10-C11 55°; C9-N10-C11-C12 -155°; N10-C11-C12-C13 109°; N16-C17-C18-O19 -176°; hydrogen bond N10-H···O19 2.13 Å; hydrogen bond O20-H···N16 1.93 Å	0.78
4	C1-C2-C4-C5 59°; C8-C9-N10-C11 110°; C9-N10-C11-C12 153°; N10-C11-C12-C13 -1°; N16-C17-C18-O19 -178°; hydrogen bond O20-H···N16 1.95 Å	2.59
5	C1-C2-C4-C5 98°; C8-C9-N10-C11 -13°; C9-N10-C11-C12 -180°; N10-C11-C12-C13 97°; N16-C17-C18-O19 175°; hydrogen bond O20-H···N16 1.94 Å	2.82

**Nc1ccc(CCCc2ccc(Cl)cc2)cc1**

conformer	shape	relative energy (kcal/mol)
1	H18-N1-C2-C3 156°; C4-C5-C6-C7 118°; C5-C6-C7-C8 -60°; C6-C7-C8-C9 -61°; C7-C8-C9-C10 117°	0.00
2	H18-N1-C2-C3 155°; C4-C5-C6-C7 105°; C5-C6-C7-C8 -63°; C6-C7-C8-C9 179°; C7-C8-C9-C10 -89°	0.52
3	H18-N1-C2-C3 -28°; C4-C5-C6-C7 102°; C5-C6-C7-C8 -65°; C6-C7-C8-C9 178°; C7-C8-C9-C10 -86°	0.57
4	H18-N1-C2-C3 -26°; C4-C5-C6-C7 106°; C5-C6-C7-C8 -62°; C6-C7-C8-C9 -179°; C7-C8-C9-C10 89°	0.59
5	H18-N1-C2-C3 -156°; C4-C5-C6-C7 -81°; C5-C6-C7-C8 -178°; C6-C7-C8-C9 67°; C7-C8-C9-C10 -107°	0.80

**CC(=O)N[C@@H]1C[C@@H](F)CO1**

conformer	shape	relative energy (kcal/mol)
1	C1-C2-N4-C5 171°; C2-N4-C5-C6 59°	0.00
2	C1-C2-N4-C5 17°; C2-N4-C5-C6 -169°	1.57
3	C1-C2-N4-C5 -172°; C2-N4-C5-C6 -75°	1.64
4	C1-C2-N4-C5 -172°; C2-N4-C5-C6 -79°	2.80
5	C1-C2-N4-C5 -169°; C2-N4-C5-C6 -78°	2.80